**Electron affinities of radicals (computed, gas phase, 298.15 K, machine-learned potential, ±0.6 kcal/mol)**

radical: anion; electron affinity (kcal/mol)
[C]#CCc1ccc(-c2ccc(Cl)cc2)o1: [C-]#CCc1ccc(-c2ccc(Cl)cc2)o1; 75.5